## Reaction enthalpies from bond strengths, computed (gas phase, 298.15 K, bond dissociation enthalpies in kJ/mol, ±2 kJ/mol)

CCC1CCCCC1C=O + OO -> O + CCC1CCCC(O)C1C=O: ΔH -275.1 kJ/mol
  broken: H-C in CCC1CCCCC1C=O 416.8, O-O in OO 209.5
  formed: H-O in O 496.4, C-O in CCC1CCCC(O)C1C=O 405.0